## Computed bond lengths and angles (gas phase, atoms numbered as in the SMILES, hydrogens last)

### c1c[nH]c(COc2ccc3cccnc3c2)c1

bond: length (Å)
C1:C2: 1.372
C2:N3: 1.370
N3:C4: 1.368
C4-C5: 1.489
C5-O6: 1.426
O6-C7: 1.362
C7:C8: 1.419
C8:C9: 1.365
C9:C10: 1.418
C10:C11: 1.410
C11:C12: 1.370
C12:C13: 1.411
C13:N14: 1.316
N14:C15: 1.363
C15:C16: 1.418
C4:C17: 1.374
C17:C1: 1.423
C16:C7: 1.372
C15:C10: 1.416

angle: value (degrees)
C2-C1-C17: 107.3
C1-C2-N3: 107.8
C2-N3-C4: 109.8
N3-C4-C5: 120.7
N3-C4-C17: 107.7
C5-C4-C17: 131.5
C4-C5-O6: 112.4
C5-O6-C7: 117.8
O6-C7-C8: 113.8
O6-C7-C16: 125.3
C8-C7-C16: 120.9
C7-C8-C9: 120.2
C8-C9-C10: 120.6
C9-C10-C11: 123.1

### C#Cc1ccc(OC(C)=O)s1

bond: length (Å)
C1#C2: 1.208
C2-C3: 1.415
C3:C4: 1.369
C4:C5: 1.421
C5:C6: 1.366
C6-O7: 1.370
O7-C8: 1.367
C8-C9: 1.497
C8=O10: 1.196
C6:S11: 1.722
S11:C3: 1.730

angle: value (degrees)
C1-C2-C3: 179.3
C2-C3-C4: 128.4
C2-C3-S11: 120.5
C4-C3-S11: 111.2
C3-C4-C5: 113.8
C4-C5-C6: 110.9
C5-C6-O7: 132.9
C5-C6-S11: 113.2
O7-C6-S11: 113.8
C6-O7-C8: 121.2
O7-C8-C9: 109.3
O7-C8-O10: 124.2
C9-C8-O10: 126.6
C6-S11-C3: 90.9

### C=C[C@@H](CN)OC(=O)C[C@H]1CO1

bond: length (Å)
C1=C2: 1.331
C2-C3: 1.491
C3-C4: 1.523
C4-N5: 1.458
C3-O6: 1.454
O6-C7: 1.335
C7=O8: 1.207
C7-C9: 1.507
C9-C10: 1.510
C10-C11: 1.460
C11-O12: 1.440
O12-C10: 1.430

angle: value (degrees)
C1-C2-C3: 122.4
C2-C3-C4: 113.1
C2-C3-O6: 106.2
C4-C3-O6: 108.5
C3-C4-N5: 110.4
C3-O6-C7: 116.4
O6-C7-O8: 124.8
O6-C7-C9: 111.0
O8-C7-C9: 124.2
C7-C9-C10: 110.5
C9-C10-C11: 123.0
C9-C10-O12: 116.4
C11-C10-O12: 59.8
C10-C11-O12: 59.1

### Cn1nnc(NC(=O)N(c2noc(O)n2)P(C)C)n1

bond: length (Å)
C1-N2: 1.445
N2:N3: 1.312
N3:N4: 1.314
N4:C5: 1.350
C5-N6: 1.377
N6-C7: 1.372
C7=O8: 1.206
C7-N9: 1.412
N9-C10: 1.383
C10:N11: 1.309
N11:O12: 1.420
O12:C13: 1.318
C13-O14: 1.315
C13:N15: 1.295
N9-P16: 1.773
P16-C17: 1.828
P16-C18: 1.828
C5:N19: 1.325
N19:N2: 1.331
N15:C10: 1.382

angle: value (degrees)
C1-N2-N3: 122.9
C1-N2-N19: 122.4
N3-N2-N19: 114.7
N2-N3-N4: 106.2
N3-N4-C5: 105.4
N4-C5-N6: 119.4
N4-C5-N19: 113.4
N6-C5-N19: 127.2
C5-N6-C7: 124.9
N6-C7-O8: 124.7
N6-C7-N9: 114.9
O8-C7-N9: 120.4
C7-N9-C10: 121.7
C7-N9-P16: 113.2

### C1C[C@@H]2[C@@H](CO1)C[C@@H]1COCCO[C@H]12

bond: length (Å)
C1-C2: 1.526
C2-C3: 1.513
C3-C4: 1.522
C4-C5: 1.512
C5-O6: 1.420
C4-C7: 1.531
C7-C8: 1.554
C8-C9: 1.517
C9-O10: 1.414
O10-C11: 1.416
C11-C12: 1.521
C12-O13: 1.423
O13-C14: 1.409
O6-C1: 1.420
C14-C8: 1.542
C14-C3: 1.512

angle: value (degrees)
C2-C1-O6: 112.7
C1-C2-C3: 107.4
C2-C3-C4: 110.2
C2-C3-C14: 120.7
C4-C3-C14: 101.2
C3-C4-C5: 109.6
C3-C4-C7: 103.4
C5-C4-C7: 119.2
C4-C5-O6: 109.7
C5-O6-C1: 112.8
C4-C7-C8: 104.9
C7-C8-C9: 112.8
C7-C8-C14: 104.9
C9-C8-C14: 112.6

### C1C[C@@H]2[C@@H](CO1)C[C@H]1COCCO[C@H]12

bond: length (Å)
C1-C2: 1.526
C2-C3: 1.514
C3-C4: 1.521
C4-C5: 1.512
C5-O6: 1.420
C4-C7: 1.523
C7-C8: 1.546
C8-C9: 1.518
C9-O10: 1.417
O10-C11: 1.411
C11-C12: 1.513
C12-O13: 1.416
O13-C14: 1.414
O6-C1: 1.420
C14-C8: 1.563
C14-C3: 1.516

angle: value (degrees)
C2-C1-O6: 112.6
C1-C2-C3: 107.7
C2-C3-C4: 110.9
C2-C3-C14: 120.0
C4-C3-C14: 103.1
C3-C4-C5: 109.5
C3-C4-C7: 101.9
C5-C4-C7: 119.4
C4-C5-O6: 109.8
C5-O6-C1: 112.5
C4-C7-C8: 103.6
C7-C8-C9: 111.5
C7-C8-C14: 105.5
C9-C8-C14: 114.3